**Computed geometry (isolated molecules, Å, at the energy minimum)**

N#C[C@H](O)C(=O)OCCl, C4H4ClNO3

Rotational constants (GHz): 2.892, 0.725, 0.630

13
N#C[C@H](O)C(=O)OCCl C4H4ClNO3
H 0.328 2.259 0.940
O 0.862 -1.632 -1.790
C 0.082 -1.341 -0.676
C 0.170 0.146 -0.343
O -0.668 0.476 0.646
O 0.915 0.888 -0.916
H -0.964 -1.579 -0.880
C -0.668 1.841 1.020
Cl -1.739 2.777 -0.028
N 0.823 -2.726 1.438
H -1.061 1.875 2.027
C 0.497 -2.122 0.508
H 1.423 -0.860 -1.946

Cc1ccnc(C#N)c1NO, C7H7N3O

Rotational constants (GHz): 1.462, 1.177, 0.675

18
Cc1ccnc(C#N)c1NO C7H7N3O
N -1.941 3.273 -1.078
H 0.442 2.467 -0.161
C 0.307 -0.805 0.099
C -0.655 -1.770 -0.157
C 1.679 -1.172 0.570
N 0.878 1.570 0.021
H -2.656 -2.160 -0.855
H 2.259 1.647 1.318
C -1.339 0.785 -0.633
H 1.862 -2.232 0.413
C -0.056 0.529 -0.140
H 1.797 -0.949 1.629
H -0.426 -2.814 0.005
O 1.301 1.637 1.390
C -1.907 -1.408 -0.650
H 2.429 -0.600 0.025
C -1.716 2.152 -0.895
N -2.256 -0.152 -0.900